# Calculated conformers (gas phase, atoms numbered as in the SMILES, hydrogens last, machine-learned potential, ±0.4 kJ/mol)

## NCc1c[nH]nc1CS[C@@]1(C#C[C@@H]2C[C@H]3CC[C@H]3N2)CCCN1

conformer,shape,ΔE (kJ/mol)
1,H24-N1-C2-C3 -175°; N1-C2-C3-C4 21°; N6-C7-C8-S9 120°; C7-C8-S9-C10 -62°; C8-S9-C10-C11 -40°; hydrogen bond N19-H···N6 2.28 Å,0.0
2,H24-N1-C2-C3 -57°; N1-C2-C3-C4 89°; N6-C7-C8-S9 -103°; C7-C8-S9-C10 61°; C8-S9-C10-C11 -70°,1.4
3,H24-N1-C2-C3 -56°; N1-C2-C3-C4 116°; N6-C7-C8-S9 -59°; C7-C8-S9-C10 -82°; C8-S9-C10-C11 76°; hydrogen bond N23-H···N1 2.15 Å,3.4
4,H24-N1-C2-C3 68°; N1-C2-C3-C4 91°; N6-C7-C8-S9 103°; C7-C8-S9-C10 152°; C8-S9-C10-C11 -52°,3.8
5,H24-N1-C2-C3 55°; N1-C2-C3-C4 84°; N6-C7-C8-S9 -123°; C7-C8-S9-C10 62°; C8-S9-C10-C11 46°,5.1

## NCc1c[nH]nc1CS[C@@]1(C#C[C@H]2C[C@@H]3CC[C@@H]3N2)CCCN1

conformer,shape,ΔE (kJ/mol)
1,H24-N1-C2-C3 -67°; N1-C2-C3-C4 122°; N6-C7-C8-S9 118°; C7-C8-S9-C10 -61°; C8-S9-C10-C11 -40°; hydrogen bond N19-H···N6 2.25 Å,0.0
2,H24-N1-C2-C3 174°; N1-C2-C3-C4 126°; N6-C7-C8-S9 133°; C7-C8-S9-C10 -91°; C8-S9-C10-C11 66°,3.4
3,H24-N1-C2-C3 -67°; N1-C2-C3-C4 -33°; N6-C7-C8-S9 136°; C7-C8-S9-C10 -84°; C8-S9-C10-C11 62°,10.6
4,H24-N1-C2-C3 71°; N1-C2-C3-C4 119°; N6-C7-C8-S9 114°; C7-C8-S9-C10 145°; C8-S9-C10-C11 52°,12.3
5,H24-N1-C2-C3 62°; N1-C2-C3-C4 -5°; N6-C7-C8-S9 -108°; C7-C8-S9-C10 74°; C8-S9-C10-C11 55°,14.9